Conformers (calculated, gas phase, atoms numbered as in the SMILES, hydrogens last, ±0.1 kcal/mol)

**Cl[C@H]1C=CCC[C@@H]1C1CCC1**

conformer,shape,relative energy (kcal/mol)
1,C6-C7-C8-C9 168°,0.00
2,C6-C7-C8-C9 60°,0.67
3,C6-C7-C8-C9 165°,1.30
4,C6-C7-C8-C9 165°,2.32
5,C6-C7-C8-C9 -166°,2.52

**Cl[C@H]1C=CCC[C@H]1Oc1ccccc1**

conformer,shape,relative energy (kcal/mol)
1,C6-C7-O8-C9 -171°; C7-O8-C9-C10 17°,0.00
2,C6-C7-O8-C9 -77°; C7-O8-C9-C10 177°,0.35
3,C6-C7-O8-C9 -170°; C7-O8-C9-C10 -118°,0.61
4,C6-C7-O8-C9 -79°; C7-O8-C9-C10 -4°,1.14

**Cl[C@H]1C=CCC[C@@H]1Oc1ccccc1**

conformer,shape,relative energy (kcal/mol)
1,C6-C7-O8-C9 161°; C7-O8-C9-C10 -179°,0.00
2,C6-C7-O8-C9 73°; C7-O8-C9-C10 11°,0.77
3,C6-C7-O8-C9 84°; C7-O8-C9-C10 176°,1.29
4,C6-C7-O8-C9 92°; C7-O8-C9-C10 58°,2.14

**Cl[C@H]1C=CCC[C@H]1c1ccncc1**

conformer,shape,relative energy (kcal/mol)
1,C6-C7-C8-C9 30°,0.00
2,C6-C7-C8-C9 -88°,1.81
3,C6-C7-C8-C9 -48°,2.13

**Cl[C@H]1C=CCC[C@@H]1c1ccncc1**

conformer,shape,relative energy (kcal/mol)
1,C6-C7-C8-C9 124°,0.00
2,C6-C7-C8-C9 -100°,0.36

**Cl[C@H]1CCC=C[C@@H]1[C@H]1CO1**

conformer,shape,relative energy (kcal/mol)
1,C6-C7-C8-C9 -31°,0.00
2,C6-C7-C8-C9 -140°,1.10
3,C6-C7-C8-C9 80°,1.67